Proton affinities, calculated (isolated molecules, 298.15 K, machine-learned potential, ±0.5 kcal/mol)

CB(C)CCN

ion formed	atom	proton affinity (kcal/mol)
CB(C)CC[NH3+]	N	222.4

CC(=O)Nc1ccc(C(=O)O)[nH]1

ion formed	atom	proton affinity (kcal/mol)
CC(=[OH+])Nc1ccc(C(=O)O)[nH]1	O	205.3

NC(=O)c1cccc(CCC(F)(F)F)c1

ion formed	atom	proton affinity (kcal/mol)
NC(=[OH+])c1cccc(CCC(F)(F)F)c1	O	213.8